Relaxed molecules: computed positions (pm); atoms in the order of the SMILES, hydrogens last

## CP(C)C(=C=O)CC1CCC1

atom x y z
C1 -229.0 -90.9 81.5
P2 -90.2 -198.0 26.1
C3 -183.5 -309.6 -85.8
C4 -2.6 -90.5 -92.1
C5 -67.6 -62.1 -202.4
O6 -130.7 -43.7 -298.7
C7 132.2 -31.1 -57.4
C8 122.0 71.9 53.2
C9 246.8 156.7 87.0
C10 153.2 277.8 107.3
C11 46.2 203.4 24.3
H12 -286.8 -52.2 -2.5
H13 -189.4 -7.2 138.9
H14 -294.9 -148.5 146.5
H15 -250.3 -370.8 -25.3
H16 -114.1 -375.5 -137.6
H17 -243.4 -255.6 -159.4
H18 199.5 -111.7 -27.0
H19 175.8 15.7 -146.0
H20 83.0 25.2 144.0
H21 309.3 169.5 -1.6
H22 309.3 125.2 170.2
H23 122.8 287.1 211.5
H24 186.9 374.8 71.4
H25 -57.7 211.0 55.5
H26 53.3 228.9 -81.6

## O=C(Cl)CCC(=O)[C@@H]1CO1

atom x y z
O1 -84.2 93.9 -181.2
C2 -126.8 -16.6 -189.1
Cl3 -258.0 -55.5 -302.6
C4 -80.3 -136.4 -111.4
C5 26.3 -97.2 -11.0
C6 -31.7 -11.6 99.5
O7 -149.0 -15.1 129.1
C8 61.4 78.7 173.6
C9 141.5 175.3 97.6
O10 200.9 58.4 153.0
H11 -43.6 -209.9 -183.2
H12 -167.4 -179.7 -62.5
H13 109.7 -46.1 -58.5
H14 68.1 -186.1 36.6
H15 30.9 102.9 274.7
H16 168.8 268.2 145.6
H17 133.3 176.8 -10.4

## COCCC(=O)OC(=O)CS

atom x y z
C1 -209.8 -38.4 -144.6
O2 -68.9 -44.5 -135.6
C3 -9.6 79.9 -165.1
C4 140.3 62.5 -150.7
C5 172.2 2.8 -16.8
O6 232.5 -98.6 3.8
O7 122.9 80.7 84.0
C8 110.7 21.5 209.8
O9 157.7 75.2 305.0
C10 21.4 -99.3 213.7
S11 -151.5 -44.6 219.8
H12 -250.1 35.6 -75.0
H13 -248.0 -136.6 -118.6
H14 -241.2 -13.1 -246.2
H15 -34.4 111.2 -267.1
H16 -46.0 156.2 -95.6
H17 179.6 -4.4 -226.7
H18 189.5 159.5 -159.1
H19 30.6 -159.0 123.4
H20 45.8 -159.1 300.7
H21 -143.8 12.5 340.6